Enthalpies of isomers (calculated, gas phase, 298.15 K)

C12H17N (±1 kJ/mol)

isomer: relative enthalpy (kJ/mol)
- CC(C)(C)/C=N/Cc1ccccc1: 0
- CC(C)(C)/C=N\Cc1ccccc1: 31

C11H13BN6O6 (±1.4 kJ/mol)

- CN(B(O)O)c1nocc1/N=C/[C@H]1Oc2nnoc2C[C@H]1C(N)=O: 0
- CN(B(O)O)c1nocc1/N=C/[C@H]1Oc2nnoc2C[C@@H]1C(N)=O: 6
- CN(B(O)O)c1nocc1/N=C\[C@H]1Oc2nnoc2C[C@H]1C(N)=O: 17
- CN(B(O)O)c1nocc1/N=C\[C@H]1Oc2nnoc2C[C@@H]1C(N)=O: 23

C15H16N2O2S (±1.3 kJ/mol)

- N#CCSc1cncc(/C=C/C(=O)[C@H]2CCCOC2)c1: 0
- N#CCSc1cncc(/C=C\C(=O)[C@H]2CCCOC2)c1: 12

C12H19BF2N2O5S2 (±1.4 kJ/mol)

- O=C(O)C(F)(F)[C@H]1CO[C@@H]1N(CSC/C=N/[C@H]1CCCS1)B(O)O: 0
- O=C(O)C(F)(F)[C@H]1CO[C@H]1N(CSC/C=N/[C@@H]1CCCS1)B(O)O: 32
- O=C(O)C(F)(F)[C@H]1CO[C@H]1N(CSC/C=N\[C@@H]1CCCS1)B(O)O: 33
- O=C(O)C(F)(F)[C@H]1CO[C@H]1N(CSC/C=N\[C@H]1CCCS1)B(O)O: 40

C7H7NO2 (±1.9 kJ/mol)

- C=C(C)C(=O)C(=O)CC#N: 0
- C=CCC(=O)C(=O)CC#N: 15
- N#CCC(=O)C(=O)C1CC1: 23

C12H11NO3 (±1.1 kJ/mol)

- Cc1ccc([C@H]2C(=O)NC(=O)[C@@H]2C=O)cc1: 0
- Cc1ccc([C@H]2C(=O)NC(=O)[C@H]2C=O)cc1: 15

C15H26 (±1 kJ/mol)

- C1CC[C@H]2CCC[C@@H]3CCC[C@H]3[C@H]2CC1: 0
- C1CC[C@H]2CCC[C@H]3CCC[C@H]3[C@@H]2CC1: 0
- C1CC[C@H]2CCC[C@H]3CCC[C@@H]3[C@@H]2CC1: 1
- C1CC[C@H]2CCC[C@H]3CCC[C@H]3[C@H]2CC1: 12

C8H15Cl (±0.8 kJ/mol)

- CC[C@@H]1CC[C@@H](Cl)CC1: 0
- CC[C@@H]1CC[C@H](Cl)CC1: 1